Electron affinities of radicals (calculated, isolated molecules, 298.15 K, from a machine-learned potential, ±0.016 eV)

| radical | anion | electron affinity (eV) |
| --- | --- | --- |
| COC[S] | COC[S-] | 2.188 |